## Electron affinities of radicals, calculated (gas phase, 298.15 K, machine-learned potential, ±0.5 kcal/mol)

radical,anion,electron affinity (kcal/mol)
[CH2]C(=O)CNC(=O)OCF,[CH2-]C(=O)CNC(=O)OCF,57.3
CC(=O)C[N]C(=O)OCF,CC(=O)C[N-]C(=O)OCF,76.8